# Bonds broken and formed (calculated, gas phase, 298.15 K, bond dissociation enthalpies in kcal/mol, machine-learned potential, ±0.5 kcal/mol)

NN1CC(Cl)CC1=O + N → NN1CC(N)(Cl)CC1=O + [H][H]: ΔH 11.1 kcal/mol
  broken: C-H in NN1CC(Cl)CC1=O 96.4, N-H in N 107.2
  formed: C-N in NN1CC(N)(Cl)CC1=O 88.4, H-H in [H][H] 104.1